## Geometry and vibrations (calculated, gas phase, Å, at the energy minimum)

### CN(C)[C@H]1N[C@@H]1OC(F)(F)F, C5H9F3N2O

20
CN(C)[C@H]1N[C@@H]1OC(F)(F)F C5H9F3N2O
H -0.3660 0.4406 -2.9343
C -0.7142 -0.4485 -2.4121
H 0.0304 2.1777 -1.0579
N -0.8151 -0.1727 -0.9853
F 1.2550 -0.8687 2.2678
H -1.6967 -0.7144 -2.7963
H -0.5297 1.5124 1.0738
C 1.3348 0.4178 2.6278
H -2.2627 -1.6318 -0.6390
C 0.4404 0.2634 -0.4713
C -1.2836 -1.3460 -0.2601
F 2.3764 0.5626 3.4227
F 0.2262 0.6827 3.3317
H 1.2911 -0.4110 -0.5594
H -0.6052 -2.2031 -0.3702
C 0.4186 1.2063 0.6554
H -1.3725 -1.1109 0.7984
N 0.8078 1.6756 -0.6437
H -0.0201 -1.2723 -2.6285
O 1.4852 1.2403 1.5805

Harmonic vibrations (cm^-1): 26, 61, 90, 115, 183, 228, 243, 280, 296, 386, 407, 419, 461, 504, 519, 623, 650, 693, 840, 874, 925, 975, 1021, 1036, 1068, 1104, 1124, 1142, 1163, 1191, 1208, 1238, 1255, 1264, 1300, 1318, 1330, 1369, 1446, 1463, 1491, 1492, 1505, 1507, 1523, 2968, 2971, 3085, 3087, 3088, 3132, 3135, 3188, 3524
Zero-point energy: 404.0 kJ/mol
Entropy at 298.15 K (vibrations below 60 cm^-1 counted as 60): 433.9 J/(mol K)
Rotational constants (GHz): 2.281, 0.628, 0.559

### Cc1ccc(CC(=O)Cc2cccs2)cc1, C14H14OS

30
Cc1ccc(CC(=O)Cc2cccs2)cc1 C14H14OS
C -2.5346 -1.2021 1.2362
H 1.4700 -0.0494 -3.1249
C -3.9887 -1.2515 1.6104
H -4.5698 -1.7775 0.8552
S 3.3239 1.8840 -1.6578
H 2.1350 -0.2126 0.6018
H 2.1928 -1.9833 0.5649
C 0.2075 -1.1387 0.5779
C -1.7185 -0.1568 1.6635
H -4.1265 -1.7747 2.5574
C 1.8256 -1.0985 -1.3176
H 3.8256 4.0522 -0.6608
C 1.6737 1.4039 -1.5459
C 1.6652 -1.1074 0.1910
C 1.2214 0.0790 -2.0728
C 3.0236 3.3552 -0.8339
C -0.3664 -0.1228 1.3374
C -0.6060 -2.1882 0.1493
H 0.1361 0.0239 -1.9657
H 1.3080 4.3339 0.0304
H 0.2481 0.7029 1.6723
H -4.3997 -0.2499 1.7234
C 0.9363 2.3538 -0.8951
H -2.5707 -3.0378 0.1263
H -0.1782 -2.9852 -0.4466
O 2.3807 -1.9982 -1.9064
H -2.1451 0.6426 2.2560
H -0.1222 2.2428 -0.7109
C -1.9561 -2.2169 0.4732
C 1.7089 3.4772 -0.4884

Harmonic vibrations (cm^-1): 14, 26, 32, 46, 56, 70, 82, 149, 240, 267, 300, 329, 372, 390, 414, 428, 484, 495, 532, 578, 585, 639, 650, 697, 711, 718, 758, 774, 797, 832, 845, 852, 858, 869, 916, 945, 957, 976, 988, 1012, 1042, 1060, 1065, 1096, 1127, 1134, 1152, 1204, 1205, 1222, 1245, 1261, 1289, 1305, 1309, 1330, 1353, 1396, 1418, 1445, 1463, 1471, 1481, 1497, 1502, 1555, 1579, 1622, 1665, 1766, 3039, 3052, 3058, 3106, 3115, 3118, 3128, 3165, 3168, 3182, 3185, 3207, 3224, 3255
Zero-point energy: 633.7 kJ/mol
Entropy at 298.15 K (vibrations below 60 cm^-1 counted as 60): 526.3 J/(mol K)
Rotational constants (GHz): 0.880, 0.282, 0.231

### CSc1cccc(CN[C@H]2[C@H](O)NCCC[C@@H]2OCC#N)c1, C16H23N3O2S

45
CSc1cccc(CN[C@H]2[C@H](O)NCCC[C@@H]2OCC#N)c1 C16H23N3O2S
S -2.6197 -3.8380 -1.3700
C 2.5089 0.9889 -0.4403
H 1.1954 0.9390 2.2976
H -4.5628 -2.3594 -0.0071
H -2.2485 0.0623 2.6775
H 0.2871 -1.1134 3.0348
N 1.5646 3.0770 1.2997
C -1.0452 -4.7070 -1.3452
C -0.4336 0.1191 -2.2990
H 1.4613 3.8327 1.9608
H 2.1942 2.7234 -1.6522
H 0.9907 -1.3856 1.4488
H 3.5314 3.5172 0.9195
H 3.0259 0.3385 -1.1471
C 0.2574 2.7261 0.7769
O 0.5246 1.0137 -1.7913
H 2.8876 0.7491 0.5560
H -0.2344 -4.0837 -1.7112
C -2.3094 -0.7034 1.9165
C 0.2000 -0.8409 1.9816
C -3.6053 -2.0562 0.3950
O -0.1178 3.4337 -0.3913
H -0.2882 -2.7055 0.0815
H -0.4603 2.9916 1.5529
H 2.4213 4.4286 -0.1007
H -4.4471 -0.6331 1.7518
H -1.2348 -0.0884 -1.5835
C 0.1902 -1.1665 -2.6700
C 0.1352 1.2103 0.5959
H -0.8988 1.0203 0.2921
N 0.7120 -2.1649 -2.9291
H 3.8386 2.5209 -1.1279
H -0.8661 0.5715 -3.1881
H 0.0333 2.8600 -1.1499
C 2.8033 2.4437 -0.7944
C 2.6086 3.4466 0.3419
C -3.5358 -1.0861 1.3867
H -0.8331 -5.0792 -0.3453
C 1.0343 0.6198 -0.4952
C -1.1368 -1.2930 1.4479
H 0.9641 -0.4693 -0.4336
C -1.2051 -2.2651 0.4515
H -1.1715 -5.5501 -2.0204
C -2.4368 -2.6558 -0.0807
N 0.3211 0.6107 1.9066

Harmonic vibrations (cm^-1): 16, 33, 40, 57, 64, 97, 104, 110, 127, 155, 160, 184, 194, 215, 226, 233, 247, 271, 303, 313, 331, 348, 372, 382, 396, 412, 441, 458, 461, 485, 519, 539, 546, 610, 635, 649, 693, 699, 713, 746, 756, 794, 812, 845, 864, 870, 886, 897, 906, 917, 924, 948, 975, 984, 995, 996, 1007, 1014, 1037, 1049, 1069, 1074, 1101, 1105, 1124, 1124, 1129, 1176, 1179, 1186, 1230, 1230, 1241, 1247, 1253, 1286, 1292, 1301, 1313, 1319, 1341, 1343, 1363, 1378, 1378, 1389, 1389, 1408, 1413, 1429, 1439, 1458, 1461, 1475, 1480, 1487, 1491, 1499, 1508, 1513, 1519, 1523, 1527, 1623, 1638, 2292, 2968, 3017, 3031, 3034, 3038, 3048, 3049, 3060, 3060, 3062, 3076, 3089, 3107, 3126, 3144, 3155, 3178, 3181, 3189, 3202, 3528, 3555, 3769
Zero-point energy: 1001.7 kJ/mol
Entropy at 298.15 K (vibrations below 60 cm^-1 counted as 60): 636.3 J/(mol K)
Rotational constants (GHz): 0.457, 0.176, 0.149

### CSc1cccc(CN[C@H]2[C@H](OCC#N)CCCN[C@H]2O)c1, C16H23N3O2S

45
CSc1cccc(CN[C@H]2[C@H](OCC#N)CCCN[C@H]2O)c1 C16H23N3O2S
C 0.3679 0.7695 -1.8951
H -4.0205 0.2747 0.3051
H -0.5063 1.4035 -1.7964
H 2.0252 0.1765 2.1779
O 0.7849 -1.3200 1.4315
H -1.4328 -1.7344 -2.4840
H 4.0018 3.1242 -1.6519
H -3.6581 0.6162 2.7454
H 3.4806 -1.4727 -2.1923
H -0.5090 -2.8392 -0.4769
N -1.2711 -2.1774 -0.4694
H -1.7300 1.9078 3.3452
H 0.1114 0.3931 3.1285
C 3.1005 -1.3164 1.1935
H 3.7382 3.0156 -3.4145
N -3.1075 0.2167 0.7381
C -1.4592 -1.6609 0.8849
H 3.4611 4.5434 -2.5629
C 1.6217 1.3552 -2.1121
C -2.9212 -1.2005 1.0655
C 1.9038 -0.4778 1.3093
C -3.0809 1.0688 1.9248
N 4.0573 -1.9560 1.0907
H -1.1569 1.9792 1.6856
H -0.3524 0.1531 0.5528
C -1.6664 1.3426 2.4135
C 3.3903 3.4613 -2.4856
H 3.7264 0.9599 -2.3793
C 2.7455 0.5387 -2.2205
C -0.4529 -0.6087 1.3296
S 1.6520 3.1103 -2.2073
C 1.3594 -1.4166 -1.9052
H -1.3077 -0.6056 3.3214
H -3.1617 -2.4345 -0.3476
C 2.6041 -0.8445 -2.1184
H 1.2743 -2.4925 -1.8230
H -3.2056 -1.3618 2.1144
C -1.1429 -1.2151 -1.5679
H -1.3184 -2.5207 1.5452
O -3.7616 -1.9788 0.2685
H -1.8703 -0.4222 -1.4010
H -3.5589 2.0152 1.6736
C -0.8160 0.0924 2.6389
H 1.8354 0.1460 0.4122
C 0.2265 -0.6076 -1.7849

Harmonic vibrations (cm^-1): 20, 30, 45, 49, 54, 76, 101, 128, 149, 151, 176, 181, 196, 201, 246, 255, 264, 277, 306, 323, 341, 353, 366, 387, 393, 419, 427, 447, 461, 495, 511, 530, 568, 599, 612, 652, 695, 703, 724, 750, 780, 787, 824, 846, 849, 876, 882, 901, 904, 937, 965, 976, 978, 988, 991, 994, 1013, 1025, 1038, 1044, 1057, 1112, 1118, 1121, 1124, 1134, 1153, 1158, 1182, 1196, 1203, 1223, 1240, 1252, 1268, 1272, 1293, 1306, 1319, 1323, 1344, 1348, 1361, 1373, 1380, 1392, 1393, 1398, 1416, 1420, 1436, 1451, 1460, 1477, 1485, 1488, 1491, 1495, 1499, 1504, 1506, 1517, 1520, 1618, 1641, 2304, 2945, 2962, 3014, 3028, 3035, 3036, 3045, 3046, 3056, 3060, 3078, 3083, 3088, 3110, 3137, 3149, 3156, 3173, 3197, 3217, 3532, 3563, 3580
Zero-point energy: 1000.8 kJ/mol
Entropy at 298.15 K (vibrations below 60 cm^-1 counted as 60): 634.5 J/(mol K)
Rotational constants (GHz): 0.351, 0.184, 0.165

### NC[C@H](CCCO)C1CC1, C8H17NO

27
NC[C@H](CCCO)C1CC1 C8H17NO
H 3.0447 0.7873 -0.7086
C 0.0266 -0.2838 1.5066
H 2.3007 -1.2712 0.4185
H -1.2898 -1.6874 0.5108
H -2.2039 1.1302 0.7908
H 0.6170 -1.8077 -0.9810
C -1.8112 1.8391 -1.2385
H -0.3573 -2.3444 1.8444
C -1.4683 1.0559 -0.0013
H 0.1251 1.7969 1.1601
H 2.5532 1.2991 0.7484
O 2.0378 -2.2051 0.4689
H -0.6699 -0.0698 2.3216
N 2.3385 0.6480 0.0026
H 0.8089 0.2063 -1.3240
H -1.0071 2.2533 -1.8269
C -0.0597 0.9092 0.5406
H 0.9779 1.9283 -1.0279
C 0.7066 -2.2779 0.0037
C -0.3030 -1.6806 0.9790
H -2.7089 2.4379 -1.2221
H -2.9568 -0.0714 -1.2060
C 1.0103 0.9454 -0.5501
C -1.9595 0.3411 -1.2290
H -1.2518 -0.2332 -1.8079
H 1.0179 -0.3101 1.9610
H 0.4820 -3.3354 -0.1336

Harmonic vibrations (cm^-1): 47, 70, 132, 171, 186, 213, 252, 262, 286, 319, 362, 410, 482, 511, 617, 713, 765, 787, 792, 820, 838, 884, 902, 929, 956, 993, 1007, 1050, 1071, 1075, 1078, 1095, 1112, 1134, 1149, 1154, 1200, 1204, 1222, 1239, 1264, 1301, 1327, 1351, 1384, 1388, 1401, 1412, 1422, 1443, 1477, 1478, 1494, 1500, 1511, 1524, 1542, 1654, 2974, 3006, 3018, 3028, 3039, 3073, 3081, 3088, 3099, 3140, 3146, 3153, 3228, 3242, 3490, 3575, 3590
Zero-point energy: 654.0 kJ/mol
Entropy at 298.15 K (vibrations below 60 cm^-1 counted as 60): 426.7 J/(mol K)
Rotational constants (GHz): 1.863, 0.921, 0.769

### C=C/C=C(/C(=O)Br)c1ccco1, C9H7BrO2

19
C=C/C=C(/C(=O)Br)c1ccco1 C9H7BrO2
C 2.0471 -0.2386 1.1375
C -0.8432 0.5966 -1.1722
H 2.9749 0.1543 0.7688
H -3.6660 -1.2810 -1.5710
C 0.3321 0.7862 -0.5218
H -3.1642 0.2789 -2.4268
C 0.5167 -1.3097 2.3449
C -1.8124 -0.4583 -0.9758
H -1.0809 1.3008 -1.9577
C 1.2635 1.8538 -0.9611
C -2.9426 -0.4897 -1.6984
H -0.1036 -1.8684 3.0207
C 1.8508 -1.0928 2.2639
H -1.6130 -1.2277 -0.2476
O 2.3771 2.0084 -0.5828
Br 0.5861 3.1344 -2.3020
H 2.6025 -1.4847 2.9248
O -0.1358 -0.6582 1.3486
C 0.8110 -0.0043 0.6080

Harmonic vibrations (cm^-1): 20, 36, 98, 125, 140, 188, 210, 218, 306, 372, 377, 447, 470, 604, 625, 644, 687, 713, 751, 757, 842, 894, 901, 929, 932, 957, 987, 1026, 1040, 1098, 1111, 1176, 1207, 1254, 1276, 1328, 1378, 1426, 1449, 1526, 1592, 1638, 1664, 1809, 3150, 3190, 3229, 3251, 3266, 3291, 3300
Zero-point energy: 358.3 kJ/mol
Entropy at 298.15 K (vibrations below 60 cm^-1 counted as 60): 450.5 J/(mol K)
Rotational constants (GHz): 1.010, 0.436, 0.309